## Electron affinities of radicals, computed (isolated molecules, 298.15 K, machine-learned potential, ±0.02 eV)

{"radical": "C=CC1COC(=O)[C]1c1ccncc1", "anion": "C=CC1COC(=O)[C-]1c1ccncc1", "electron_affinity_ev": 2.584}
{"radical": "CC#C[C]1CCOC1=O", "anion": "CC#C[C-]1CCOC1=O", "electron_affinity_ev": 1.842}
{"radical": "CC#CC1[CH]C(=O)OC1", "anion": "CC#CC1[CH-]C(=O)OC1", "electron_affinity_ev": 1.949}
{"radical": "CC#CC1COC(=O)[C]1B(O)O", "anion": "CC#CC1COC(=O)[C-]1B(O)O", "electron_affinity_ev": 2.672}
{"radical": "CC#CC1COC(=O)C1B([O])O", "anion": "CC#CC1COC(=O)C1B([O-])O", "electron_affinity_ev": 3.638}